Bond dissociation enthalpies (computed, gas phase, 298.15 K, from a machine-learned potential, ±0.5 kcal/mol):

CS(=O)(=O)c1ccncc1CN:

| bond | radicals formed | bond dissociation enthalpy (kcal/mol) |
| --- | --- | --- |
| C-S | methyl radical, [CH3] + NCc1cnccc1[S](=O)=O | 71.7 |
| C-S | C[S](=O)=O + NCc1[c]ccnc1 | 80.8 |
| C-C | CS(=O)(=O)c1[c]cncc1 + [CH2]N | 98.2 |
| C-N | [CH2]c1cnccc1S(C)(=O)=O + amino radical, [NH2] | 74.3 |
| C-H | [CH2]S(=O)(=O)c1ccncc1CN + hydrogen atom, [H] | 104.2 |
| C-H | CS(=O)(=O)c1[c]cncc1CN + hydrogen atom, [H] | 114.5 |
| C-H | CS(=O)(=O)c1c[c]ncc1CN + hydrogen atom, [H] | 108.1 |
| C-H | CS(=O)(=O)c1ccn[c]c1CN + hydrogen atom, [H] | 107.4 |
| C-H | CS(=O)(=O)c1ccncc1[CH]N + hydrogen atom, [H] | 77.0 |
| N-H | CS(=O)(=O)c1ccncc1C[NH] + hydrogen atom, [H] | 102.0 |

CS(=O)(=O)c1ccncc1CO:

| bond | radicals formed | bond dissociation enthalpy (kcal/mol) |
| --- | --- | --- |
| C-S | methyl radical, [CH3] + O=[S](=O)c1ccncc1CO | 72.7 |
| C-S | C[S](=O)=O + OCc1[c]ccnc1 | 82.0 |
| C-C | CS(=O)(=O)c1[c]cncc1 + [CH2]O | 102.5 |
| C-O | [CH2]c1cnccc1S(C)(=O)=O + hydroxyl radical, [OH] | 82.9 |
| C-H | [CH2]S(=O)(=O)c1ccncc1CO + hydrogen atom, [H] | 104.3 |
| C-H | CS(=O)(=O)c1[c]cncc1CO + hydrogen atom, [H] | 114.8 |
| C-H | CS(=O)(=O)c1c[c]ncc1CO + hydrogen atom, [H] | 108.2 |
| C-H | CS(=O)(=O)c1ccn[c]c1CO + hydrogen atom, [H] | 107.6 |
| C-H | CS(=O)(=O)c1ccncc1[CH]O + hydrogen atom, [H] | 79.5 |
| O-H | CS(=O)(=O)c1ccncc1C[O] + hydrogen atom, [H] | 106.6 |